Electron affinities of radicals (computed, isolated molecules, 298.15 K, machine-learned potential, ±2 kJ/mol)

radical: anion, electron affinity (kJ/mol)
[C]#Cc1cccc(S(=O)(=O)NCN(C)C)c1: [C-]#Cc1cccc(S(=O)(=O)NCN(C)C)c1, 350
C#Cc1cccc(S(=O)(=O)[N]CN(C)C)c1: C#Cc1cccc(S(=O)(=O)[N-]CN(C)C)c1, 329
[C]#Cc1cccc(S(=O)(=O)NCN)c1: [C-]#Cc1cccc(S(=O)(=O)NCN)c1, 353
C#Cc1cccc(S(=O)(=O)[N]CN)c1: C#Cc1cccc(S(=O)(=O)[N-]CN)c1, 320
[C]#Cc1cccc(S(=O)(=O)NCO)c1: [C-]#Cc1cccc(S(=O)(=O)NCO)c1, 354
C#Cc1cccc(S(=O)(=O)[N]CO)c1: C#Cc1cccc(S(=O)(=O)[N-]CO)c1, 349